Bond dissociation enthalpies, calculated (isolated molecules, 298.15 K, some bonds left out, from a machine-learned potential, ±0.019 eV):

CC(N)(O)C=O

bond	radicals formed	bond dissociation enthalpy (eV)
C-C	methyl radical, [CH3] + N[C](O)C=O	2.840
C-N	C[C](O)C=O + amino radical, [NH2]	3.024
C-O	C[C](N)C=O + hydroxyl radical, [OH]	3.308
C-C	C[C](N)O + formyl radical, [CH]=O	3.467
C-H	[CH2]C(N)(O)C=O + hydrogen atom, [H]	4.439
N-H	CC([NH])(O)C=O + hydrogen atom, [H]	4.447
O-H	CC(N)([O])C=O + hydrogen atom, [H]	4.623
C-H	CC(N)(O)[C]=O + hydrogen atom, [H]	3.992

CC(N)(O)CC#N

bond	radicals formed	bond dissociation enthalpy (eV)
C-C	methyl radical, [CH3] + N#CC[C](N)O	3.815
C-N	C[C](O)CC#N + amino radical, [NH2]	3.898
C-O	C[C](N)CC#N + hydroxyl radical, [OH]	4.133
C-C	C[C](N)O + [CH2]C#N	3.506
C-C	[CH2]C(C)(N)O + [C]#N	5.338
C-H	[CH2]C(N)(O)CC#N + hydrogen atom, [H]	4.504
N-H	CC([NH])(O)CC#N + hydrogen atom, [H]	4.480
O-H	CC(N)([O])CC#N + hydrogen atom, [H]	4.632
C-H	CC(N)(O)[CH]C#N + hydrogen atom, [H]	4.184

CC(N)(O)CCl

bond	radicals formed	bond dissociation enthalpy (eV)
C-N	C[C](O)CCl + amino radical, [NH2]	3.806
C-O	C[C](N)CCl + hydroxyl radical, [OH]	4.023
C-C	C[C](N)O + [CH2]Cl	3.755
C-Cl	[CH2]C(C)(N)O + chlorine atom, [Cl]	3.788
C-H	[CH2]C(N)(O)CCl + hydrogen atom, [H]	4.477
N-H	CC([NH])(O)CCl + hydrogen atom, [H]	4.489
O-H	CC(N)([O])CCl + hydrogen atom, [H]	4.668
C-H	CC(N)(O)[CH]Cl + hydrogen atom, [H]	4.365

CC(N)(O)CN

bond	radicals formed	bond dissociation enthalpy (eV)
C-C	methyl radical, [CH3] + NC[C](N)O	3.721
C-N	C[C](O)CN + amino radical, [NH2]	3.778
C-O	C[C](N)CN + hydroxyl radical, [OH]	4.146
C-C	C[C](N)O + [CH2]N	3.539
C-N	[CH2]C(C)(N)O + amino radical, [NH2]	3.880
C-H	[CH2]C(N)(O)CN + hydrogen atom, [H]	4.478
N-H	CC([NH])(O)CN + hydrogen atom, [H]	4.402
O-H	CC(N)([O])CN + hydrogen atom, [H]	4.561
C-H	CC(N)(O)[CH]N + hydrogen atom, [H]	4.072
N-H	CC(N)(O)C[NH] + hydrogen atom, [H]	4.382

CC(N)(O)CO

bond	radicals formed	bond dissociation enthalpy (eV)
C-C	methyl radical, [CH3] + N[C](O)CO	3.821
C-N	C[C](O)CO + amino radical, [NH2]	3.841
C-O	C[C](N)CO + hydroxyl radical, [OH]	4.197
C-C	C[C](N)O + [CH2]O	3.713
C-O	[CH2]C(C)(N)O + hydroxyl radical, [OH]	4.239
C-H	[CH2]C(N)(O)CO + hydrogen atom, [H]	4.470
N-H	CC([NH])(O)CO + hydrogen atom, [H]	4.496
O-H	CC(N)([O])CO + hydrogen atom, [H]	4.647
C-H	CC(N)(O)[CH]O + hydrogen atom, [H]	4.172
O-H	CC(N)(O)C[O] + hydrogen atom, [H]	4.595

CC(N)(O)Cc1ccccc1

bond	radicals formed	bond dissociation enthalpy (eV)
C-C	methyl radical, [CH3] + N[C](O)Cc1ccccc1	3.779
C-N	C[C](O)Cc1ccccc1 + amino radical, [NH2]	3.856
C-O	C[C](N)Cc1ccccc1 + hydroxyl radical, [OH]	4.148
C-C	C[C](N)O + benzyl radical, [CH2]c1ccccc1	3.286
C-C	[CH2]C(C)(N)O + phenyl radical, [c]1ccccc1	4.578
C-H	[CH2]C(N)(O)Cc1ccccc1 + hydrogen atom, [H]	4.490
N-H	CC([NH])(O)Cc1ccccc1 + hydrogen atom, [H]	4.459
O-H	CC(N)([O])Cc1ccccc1 + hydrogen atom, [H]	4.594
C-H	CC(N)(O)[CH]c1ccccc1 + hydrogen atom, [H]	3.980
C-H	CC(N)(O)Cc1[c]cccc1 + hydrogen atom, [H]	4.875
C-H	CC(N)(O)Cc1c[c]ccc1 + hydrogen atom, [H]	4.882
C-H	CC(N)(O)Cc1cc[c]cc1 + hydrogen atom, [H]	4.898

CC(N)(O)Cc1ccncc1

bond	radicals formed	bond dissociation enthalpy (eV)
C-C	methyl radical, [CH3] + N[C](O)Cc1ccncc1	3.766
C-N	C[C](O)Cc1ccncc1 + amino radical, [NH2]	3.834
C-O	C[C](N)Cc1ccncc1 + hydroxyl radical, [OH]	4.103
C-C	C[C](N)O + [CH2]c1ccncc1	3.280
C-C	[CH2]C(C)(N)O + [c]1ccncc1	4.531
C-H	[CH2]C(N)(O)Cc1ccncc1 + hydrogen atom, [H]	4.485
N-H	CC([NH])(O)Cc1ccncc1 + hydrogen atom, [H]	4.434
O-H	CC(N)([O])Cc1ccncc1 + hydrogen atom, [H]	4.556
C-H	CC(N)(O)[CH]c1ccncc1 + hydrogen atom, [H]	4.007
C-H	CC(N)(O)Cc1[c]cncc1 + hydrogen atom, [H]	4.892
C-H	CC(N)(O)Cc1c[c]ncc1 + hydrogen atom, [H]	4.629

CC(N)(O)OC(F)(F)F

bond	radicals formed	bond dissociation enthalpy (eV)
C-C	methyl radical, [CH3] + N[C](O)OC(F)(F)F	3.823
C-N	C[C](O)OC(F)(F)F + amino radical, [NH2]	3.949
C-O	C[C](N)OC(F)(F)F + hydroxyl radical, [OH]	4.290
C-O	C[C](N)O + [O]C(F)(F)F	4.385
C-O	CC(N)([O])O + F[C](F)F	4.374
C-F	CC(N)(O)O[C](F)F + fluorine atom, [F]	5.498
C-H	[CH2]C(N)(O)OC(F)(F)F + hydrogen atom, [H]	4.525
N-H	CC([NH])(O)OC(F)(F)F + hydrogen atom, [H]	4.561
O-H	CC(N)([O])OC(F)(F)F + hydrogen atom, [H]	4.613